Binding of pairs of molecules, calculated (isolated molecules, best geometry found, against the relaxed molecules far apart, ±0.4 kJ/mol):

{"pair": "C=C[C@@H]1CC1=O with CC(=O)O", "binding_energy_kj_per_mol": 35.9}